# Computed electron affinities of radicals (isolated molecules, 298.15 K, from a machine-learned potential, ±2 kJ/mol)

radical: anion; electron affinity (kJ/mol)
[CH2]C(=O)CNC(=S)NB(O)O: [CH2-]C(=O)CNC(=S)NB(O)O; 309
CC(=O)[CH]NC(=S)NB(O)O: CC(=O)[CH-]NC(=S)NB(O)O; 237
CC(=O)C[N]C(=S)NB(O)O: CC(=O)C[N-]C(=S)NB(O)O; 364
CC(=O)CNC(=S)[N]B(O)O: CC(=O)CNC(=S)[N-]B(O)O; 342
CC(=O)CNC(=S)NB([O])O: CC(=O)CNC(=S)NB([O-])O; 372
[CH2]C(=O)c1cnc(C2CC2)nc1: [CH2-]C(=O)c1cnc(C2CC2)nc1; 232